Geometry and vibrations (computed, gas phase, Å, at the energy minimum)

**O=C(N/C=N\O)O[C@H](C(=O)Nc1cnns1)c1nnsc1OCCl, C9H8ClN7O5S2**

Vibrational wavenumbers, cm⁻¹: 10, 16, 18, 22, 36, 49, 50, 85, 98, 101, 109, 116, 134, 149, 158, 184, 215, 252, 294, 298, 310, 313, 334, 366, 376, 418, 493, 510, 533, 540, 548, 556, 593, 601, 606, 623, 643, 648, 658, 676, 713, 733, 743, 758, 776, 808, 866, 870, 877, 884, 912, 926, 963, 1004, 1027, 1044, 1051, 1090, 1121, 1205, 1219, 1223, 1241, 1253, 1261, 1294, 1309, 1315, 1327, 1330, 1346, 1363, 1365, 1409, 1501, 1521, 1533, 1563, 1575, 1737, 1767, 1829, 3107, 3107, 3199, 3254, 3292, 3623, 3639, 3859
Zero-point energy: 535 kJ/mol
Entropy at 298.15 K (vibrations below 60 cm^-1 counted as 60): 679.7 J/(mol K)
Rotational constants (GHz): 0.185, 0.145, 0.093

32
O=C(N/C=N\O)O[C@H](C(=O)Nc1cnns1)c1nnsc1OCCl
N 1.232 0.771 0.470
C -1.765 -0.972 0.893
C 2.837 1.280 2.318
H 1.163 0.539 -0.506
N -1.226 1.412 -5.367
H 2.165 1.428 3.142
H -0.634 -0.042 -3.321
C -1.107 -2.026 1.472
O -0.857 0.165 -0.996
H 1.749 -2.019 2.935
H -0.423 0.097 -6.423
C -1.363 1.143 -1.802
O 0.235 -2.095 1.628
H -1.981 2.566 -3.878
N -1.075 0.834 -3.098
S 3.913 0.864 0.101
O -0.534 0.188 -5.476
C 0.688 -2.229 2.953
C 2.487 0.978 1.023
H -1.875 1.112 0.529
C 0.088 0.655 1.205
S -2.255 -3.231 1.845
N -3.107 -1.169 0.769
O 0.026 0.812 2.404
H 0.148 -1.561 3.617
Cl 0.473 -3.892 3.553
N 4.893 1.215 1.447
N 4.184 1.399 2.496
N -3.516 -2.300 1.222
C -1.160 0.300 0.403
O -1.945 2.120 -1.421
C -1.458 1.660 -4.137

**O=C(NCBr)[C@]1(O)SOC[C@]1(OCO)OCBr, C7H11Br2NO6S**

Vibrational wavenumbers, cm⁻¹: 17, 20, 31, 68, 70, 101, 106, 155, 169, 174, 202, 223, 255, 269, 291, 296, 323, 356, 368, 390, 423, 438, 469, 513, 528, 588, 606, 633, 641, 654, 682, 721, 736, 770, 846, 864, 891, 945, 960, 996, 1032, 1074, 1076, 1091, 1108, 1114, 1142, 1178, 1191, 1212, 1248, 1261, 1273, 1301, 1311, 1327, 1335, 1371, 1424, 1451, 1477, 1483, 1488, 1498, 1522, 1559, 1724, 3062, 3088, 3114, 3137, 3148, 3168, 3198, 3217, 3551, 3586, 3612
Zero-point energy: 532 kJ/mol
Entropy at 298.15 K (vibrations below 60 cm^-1 counted as 60): 575.6 J/(mol K)
Rotational constants (GHz): 0.295, 0.243, 0.181

28
O=C(NCBr)[C@]1(O)SOC[C@]1(OCO)OCBr
H -0.957 1.936 -0.062
C 1.181 0.125 1.102
C 0.039 -0.917 1.047
N 2.348 -0.197 0.505
O -0.662 -0.957 2.246
H 3.344 1.484 1.145
H -2.722 2.022 0.230
H -2.037 -2.067 -1.418
S 0.632 -2.610 0.702
O -0.356 -2.874 -0.624
O 1.019 1.193 1.674
H 0.028 -0.359 -3.188
O -2.018 0.165 0.097
C -0.930 -0.647 -0.165
C -1.797 1.523 0.494
H -1.644 -0.373 -2.523
H 4.326 0.315 0.198
C 3.357 0.781 0.324
C -0.645 0.037 -2.438
H -1.178 -0.136 2.324
H 2.366 -1.044 -0.041
Br 3.070 1.855 -1.297
Br -0.836 1.932 -2.886
H -2.121 -2.344 0.347
O -0.083 -0.153 -1.182
O -1.600 1.637 1.867
H -0.639 1.706 2.007
C -1.484 -2.033 -0.483

**O=C(NCBr)[C@]1(O)SOC[C@@]1(OCO)OCBr, C7H11Br2NO6S**

Vibrational wavenumbers, cm⁻¹: 19, 42, 46, 56, 72, 82, 90, 111, 133, 152, 180, 193, 215, 241, 286, 301, 308, 339, 345, 386, 405, 411, 455, 488, 522, 529, 570, 594, 615, 644, 661, 706, 723, 755, 768, 879, 902, 952, 959, 1023, 1033, 1038, 1074, 1079, 1103, 1112, 1151, 1179, 1183, 1211, 1243, 1257, 1261, 1273, 1311, 1314, 1349, 1371, 1411, 1415, 1454, 1478, 1492, 1498, 1522, 1572, 1742, 3058, 3065, 3102, 3139, 3142, 3145, 3184, 3225, 3603, 3645, 3801
Zero-point energy: 529 kJ/mol
Entropy at 298.15 K (vibrations below 60 cm^-1 counted as 60): 594.2 J/(mol K)
Rotational constants (GHz): 0.263, 0.245, 0.164

28
O=C(NCBr)[C@]1(O)SOC[C@@]1(OCO)OCBr
C 0.974 -1.493 -0.300
H -1.473 2.362 0.865
H -2.083 1.133 2.017
O 1.691 1.357 2.193
H 0.620 2.871 1.375
C 1.268 2.064 1.042
H -0.010 -1.569 1.454
H -0.824 -3.816 1.166
O 0.193 1.670 -1.001
O -2.682 1.005 0.050
O -0.571 0.494 0.867
C -0.352 0.850 -2.010
O 2.491 0.209 -0.943
H 2.113 2.457 0.473
N 0.231 -2.118 0.645
C -1.723 1.314 1.005
H 2.441 -0.513 -1.592
S 2.351 -0.108 1.705
H 0.431 0.414 -2.621
Br -1.402 1.970 -3.169
O 1.203 -1.968 -1.398
Br -2.323 -2.680 -0.464
C -0.573 -3.222 0.297
C 1.578 -0.121 0.050
H -1.025 0.103 -1.602
C 0.528 1.043 0.186
H -2.968 0.097 0.194
H -0.102 -3.804 -0.484

**O=C(NCC(=O)[C@]1(C(=O)O)CCC[C@H](B(O)O)O1)c1cccnc1, C14H17BN2O7**

Vibrational wavenumbers, cm⁻¹: 14, 24, 26, 40, 48, 60, 67, 77, 100, 114, 123, 144, 169, 192, 214, 256, 281, 292, 307, 324, 340, 359, 392, 401, 410, 423, 446, 471, 497, 510, 529, 543, 556, 567, 581, 617, 626, 654, 688, 691, 714, 718, 742, 752, 812, 817, 831, 836, 869, 886, 915, 956, 962, 976, 984, 1004, 1011, 1023, 1030, 1044, 1055, 1075, 1081, 1086, 1107, 1123, 1131, 1139, 1154, 1185, 1197, 1214, 1220, 1265, 1268, 1274, 1280, 1306, 1323, 1345, 1360, 1363, 1373, 1385, 1388, 1395, 1433, 1449, 1452, 1461, 1474, 1487, 1501, 1508, 1541, 1618, 1640, 1738, 1788, 1824, 3010, 3021, 3036, 3062, 3075, 3089, 3099, 3133, 3158, 3178, 3187, 3198, 3212, 3627, 3755, 3785, 3855
Zero-point energy: 841 kJ/mol
Entropy at 298.15 K (vibrations below 60 cm^-1 counted as 60): 660.5 J/(mol K)
Rotational constants (GHz): 0.459, 0.112, 0.103

41
O=C(NCC(=O)[C@]1(C(=O)O)CCC[C@H](B(O)O)O1)c1cccnc1
O 0.804 -2.031 2.723
H 0.769 -2.333 3.640
H 1.835 -0.055 1.358
H -5.494 -3.464 -0.839
H -1.574 -3.034 -1.721
H -2.385 -3.292 1.208
H 2.278 4.443 0.818
H 0.368 -1.475 -0.990
C -0.265 0.200 0.890
C 2.082 3.263 -0.979
H 0.929 2.748 1.252
C 1.873 1.932 -0.343
O -1.906 -1.417 0.469
O -4.411 -1.338 -0.415
C 2.448 5.575 -2.357
H 1.402 -1.971 0.342
H 1.984 2.412 -2.940
B -3.882 -2.574 -0.251
H 2.593 6.479 -2.935
C 2.111 3.324 -2.372
C -0.478 -1.828 2.347
C -2.390 -2.757 0.251
C -1.500 -3.501 -0.735
O 2.083 0.889 -0.938
N 2.286 4.451 -3.061
C 2.445 5.624 -0.969
O -1.407 -2.021 3.079
H -1.862 -4.525 -0.829
O -4.611 -3.686 -0.536
C -0.588 -1.307 0.906
C 2.258 4.443 -0.264
H 2.594 6.563 -0.457
N 1.457 1.942 0.963
C -0.052 -3.464 -0.264
H -3.759 -0.669 -0.175
H 0.043 -4.026 0.671
H 0.899 0.780 2.589
C 0.388 -2.022 -0.046
O -1.021 0.984 0.382
H 0.608 -3.939 -0.990
C 1.047 0.676 1.514